## Geometry, computed (gas phase, Å, at the energy minimum)

### CN(CC=O)[C@@H]1[C@@H](CO)[C@@H]1C(F)(F)F, C8H12F3NO2

Rotational constants (GHz): 0.776, 0.479, 0.344

26
CN(CC=O)[C@@H]1[C@@H](CO)[C@@H]1C(F)(F)F C8H12F3NO2
O 1.551 2.776 -0.004
C -0.705 0.306 1.854
H 1.593 -0.777 -1.951
F -1.681 -0.551 -2.004
H -1.373 -2.225 1.752
C 0.613 -0.254 -0.041
C 0.520 0.909 -0.974
F -0.299 -0.898 -3.614
O -2.402 0.312 3.553
H 2.200 3.472 -0.117
C 0.642 -0.482 -1.531
C -2.114 0.221 2.386
N -0.536 -0.602 0.731
H 0.001 0.122 2.675
C 1.660 1.868 -1.091
H 2.609 1.322 -1.049
H 1.612 2.395 -2.048
H 1.582 -0.394 0.442
H -2.887 0.081 1.609
C -0.471 -1.984 1.190
H -0.468 1.342 -1.050
C -0.494 -1.076 -2.297
H -0.410 -2.652 0.336
F -0.584 -2.402 -2.102
H -0.551 1.330 1.502
H 0.395 -2.158 1.844

### CN(CC=O)[C@@H]1[C@H](CO)[C@@H]1C(F)(F)F, C8H12F3NO2

Rotational constants (GHz): 0.993, 0.501, 0.392

26
CN(CC=O)[C@@H]1[C@H](CO)[C@@H]1C(F)(F)F C8H12F3NO2
C 1.322 -0.603 -0.620
C -2.515 -1.617 -0.113
H 2.873 -0.772 0.832
H 1.298 -0.307 1.503
C 1.795 -0.933 0.765
F 1.056 3.122 -0.795
C -1.804 1.382 -0.008
H -0.769 -1.638 1.054
H 1.463 0.974 -2.150
F 2.959 2.184 -0.434
H -3.006 -2.486 0.368
C -0.039 -0.006 -0.874
O -2.775 -1.317 -1.252
O 1.487 -2.312 0.977
H -0.533 -0.326 -1.787
H -2.505 1.175 -0.823
F 1.361 1.955 0.985
H -2.055 -0.635 1.696
H 1.671 -1.311 -1.360
C 1.205 0.815 -1.113
H -2.370 1.577 0.902
H -1.237 2.277 -0.251
C -1.526 -0.898 0.774
H 1.896 -2.587 1.800
C 1.631 2.005 -0.319
N -0.881 0.282 0.243